## Tautomeric equilibria (calculated, gas phase, 298.15 K, ±4 kJ/mol)

tautomer A                      tautomer B                             ΔH (A to B) (kJ/mol)  ΔG (A to B) (kJ/mol)
Cc1nc(NO)c(Sc2ccccc2S)c2ncsc12  C=C1NC(NO)=C(Sc2ccccc2S)c2ncsc21       82                    83
Cc1nc(NO)c(Sc2ccccc2S)c2ncsc12  Cc1[nH]c(=NO)c(SC2=CC=CCC2=S)c2ncsc12  151                   148
Cc1nc(NO)c(Sc2ccccc2S)c2ncsc12  Cc1nc(NO)c(SC2=CC=CCC2=S)c2ncsc12      105                   103
Cc1nc(NO)c(Sc2ccccc2S)c2ncsc12  C=C1NC(NO)=C(SC2=CC=CCC2=S)c2ncsc21    181                   181
NCC(O)c1nnc(NO)s1               NCC(O)c1n[nH]c(=NO)s1                  2                     0
CC(=O)CC1C=CC=CC=C1             C=C(O)CC1C=CC=CC=C1                    46                    49
CC(=O)CC1C=CC=CC=C1             CC(O)=CC1C=CC=CC=C1                    52                    53